## Reaction thermochemistry (calculated, gas phase, 298.15 K, ±0.6 to 1.2 kcal/mol)

| reaction | type | reaction enthalpy (kcal/mol) |
| --- | --- | --- |
| CS(=O)c1cccc(C=COc2ccccc2)c1 + Br (hydrogen bromide) ⇌ CS(=O)c1cccc(C(Br)COc2ccccc2)c1 | addition of hydrogen bromide to the C=C bond | -11.8 |
| CS(=O)c1cccc(C=COc2ccccc2)c1 + Br (hydrogen bromide) ⇌ CS(=O)c1cccc(CC(Br)Oc2ccccc2)c1 | addition of hydrogen bromide to the C=C bond | -15.2 |
| CS(=O)c1cccc(C=COc2ccccc2)c1 + BrBr (bromine) ⇌ CS(=O)c1cccc(C(Br)C(Br)Oc2ccccc2)c1 | addition of bromine to the C=C bond | -24.3 |
| CS(=O)c1cccc(C=COc2ccccc2)c1 + ClCl (chlorine) ⇌ O=S(CCl)c1cccc(C=COc2ccccc2)c1 + Cl (hydrogen chloride) | chlorination of a saturated carbon | -24.3 |
| FC(F)(F)C1CSCS1 + ClCl (chlorine) ⇌ FC(F)(F)C1(Cl)CSCS1 + Cl (hydrogen chloride) | chlorination of a saturated carbon | -23.8 |
| FC(F)(F)C1CSCS1 + C (methane) ⇌ CC1CSCS1 + FC(F)F (fluoroform) | exchange of groups with methane | 5.4 |
| FC(F)(F)C1CSCS1 + OO (hydrogen peroxide) ⇌ O=S1CSCC1C(F)(F)F + O (water) | oxidation of the sulfur atom with hydrogen peroxide | -48.4 |
| FC(F)(F)C1CSCS1 + OO (hydrogen peroxide) ⇌ O=S1CSC(C(F)(F)F)C1 + O (water) | oxidation of the sulfur atom with hydrogen peroxide | -51.5 |
| CC(=O)Nc1ccn(C(C)C)c1 + O (water) ⇌ CC(=O)O (acetic acid) + CC(C)n1ccc(N)c1 | hydrolysis of the C(=O)-N bond | 6.3 |
| CC(=O)Nc1ccn(C(C)C)c1 + O[N+](=O)[O-] (nitric acid) ⇌ CC(=O)Nc1ccn(C(C)C)c1[N+](=O)[O-] + O (water) | nitration of the aromatic ring with nitric acid | -32.2 |
| CC(=O)Nc1ccn(C(C)C)c1 + ClCl (chlorine) ⇌ CC(=O)Nc1ccn(C(C)CCl)c1 + Cl (hydrogen chloride) | chlorination of a saturated carbon | -27.8 |
| CC(=O)Nc1ccn(C(C)C)c1 + ClCl (chlorine) ⇌ CC(=O)Nc1cn(C(C)C)cc1Cl + Cl (hydrogen chloride) | chlorination of the aromatic ring | -28.7 |
| C#Cc1[nH]nc(NS(=O)(=O)c2cncn2C)c1C(=O)O + ClCl (chlorine) ⇌ C#Cc1[nH]nc(NS(=O)(=O)c2c(Cl)ncn2C)c1C(=O)O + Cl (hydrogen chloride) | chlorination of the aromatic ring | -27.7 |
| C#Cc1[nH]nc(NS(=O)(=O)c2cncn2C)c1C(=O)O + CO (methanol) ⇌ C#Cc1[nH]nc(NS(=O)(=O)c2cncn2C)c1C(=O)OC + O (water) | esterification with methanol | -5.2 |
| C#Cc1[nH]nc(NS(=O)(=O)c2cncn2C)c1C(=O)O + O[N+](=O)[O-] (nitric acid) ⇌ C#Cc1[nH]nc(NS(=O)(=O)c2c([N+](=O)[O-])ncn2C)c1C(=O)O + O (water) | nitration of the aromatic ring with nitric acid | -24.8 |
| C#Cc1[nH]nc(NS(=O)(=O)c2cncn2C)c1C(=O)O + [H][H] (hydrogen) ⇌ C=Cc1[nH]nc(NS(=O)(=O)c2cncn2C)c1C(=O)O | hydrogenation of the C#C bond to C=C | -43.9 |
| CSC1CNC(C(F)F)(N(C)C)C(OC(F)(F)F)(C(F)(F)F)C1 + C (methane) ⇌ CSC1CNC(C(F)F)(N(C)C)C(C)(OC(F)(F)F)C1 + FC(F)F (fluoroform) | exchange of groups with methane | -3.4 |
| CSC1CNC(C(F)F)(N(C)C)C(OC(F)(F)F)(C(F)(F)F)C1 + ClCl (chlorine) ⇌ CSC1CC(OC(F)(F)F)(C(F)(F)F)C(C(F)F)(N(C)C)NC1Cl + Cl (hydrogen chloride) | chlorination of a saturated carbon | -25.9 |
| CSC1CNC(C(F)F)(N(C)C)C(OC(F)(F)F)(C(F)(F)F)C1 + C (methane) ⇌ CSC1CNC(C)(N(C)C)C(OC(F)(F)F)(C(F)(F)F)C1 + FCF | exchange of groups with methane | 1.7 |
| CSC1CNC(C(F)F)(N(C)C)C(OC(F)(F)F)(C(F)(F)F)C1 + ClCl (chlorine) ⇌ CSC1CNC(C(F)F)(N(C)C)C(OC(F)(F)F)(C(F)(F)F)C1Cl + Cl (hydrogen chloride) | chlorination of a saturated carbon | -19.1 |
| CC(=O)CC(N)(O)CF + C (methane) ⇌ CC(=O)CC(C)(N)O + CF (fluoromethane) | exchange of groups with methane | 3.9 |
| CC(=O)CC(N)(O)CF + CO (methanol) ⇌ COC(C)(O)CC(N)(O)CF | addition of methanol to the carbonyl group | -13.0 |
| CC(=O)CC(N)(O)CF + [H][H] (hydrogen) ⇌ CC(O)CC(N)(O)CF | hydrogenation of the C=O bond | -14.4 |
| CC(=O)CC(N)(O)CF + NO (hydroxylamine) ⇌ CC(CC(N)(O)CF)=NO + O (water) | oxime formation | -10.0 |